Computed electron affinities of radicals (gas phase, 298.15 K, ±0.5 kcal/mol)

radical	anion	electron affinity (kcal/mol)
[CH2]S(=O)(=O)CCC(N)Cl	[CH2-]S(=O)(=O)CCC(N)Cl	56.0
CS(=O)(=O)[CH]CC(N)Cl	CS(=O)(=O)[CH-]CC(N)Cl	56.5
[CH2]S(=O)CCC(Cl)c1ccncc1	[CH2-]S(=O)CCC(Cl)c1ccncc1	52.4
CS(=O)[CH]CC(Cl)c1ccncc1	CS(=O)[CH-]CC(Cl)c1ccncc1	50.9
CSC(Cl)CC[CH]C(C)=O	CSC(Cl)CC[CH-]C(C)=O	45.6
[CH2]C(=O)CCCC(Cl)SC	[CH2-]C(=O)CCCC(Cl)SC	47.7